# Computed conformers (isolated molecules, atoms numbered as in the SMILES, hydrogens last, ±0.1 kcal/mol)

## CC(C)(C)[C@H]1CCC(=O)[C@@H]([N+](=O)[O-])C1

| conformer | shape | relative energy (kcal/mol) |
| --- | --- | --- |
| 1 | C1-C2-C5-C6 175°; C8-C10-N11-O12 -90° | 0.00 |
| 2 | C1-C2-C5-C6 -175°; C8-C10-N11-O12 158° | 2.66 |
| 3 | C1-C2-C5-C6 49°; C8-C10-N11-O12 -135° | 3.34 |

## CC(C)(C)C1CCC(=O)CC1

| conformer | shape | relative energy (kcal/mol) |
| --- | --- | --- |
| 1 | C1-C2-C5-C6 -62° | 0.00 |
| 2 | C1-C2-C5-C6 176° | 2.78 |
| 3 | C1-C2-C5-C6 50° | 2.98 |
| 4 | C1-C2-C5-C6 156° | 4.49 |